# Geometry (computed, isolated molecules, Å, at the energy minimum)

27
C9H13F3OS
C -1.7841 -1.2888 -1.9448
C 0.2802 0.0098 -0.8616
H 2.2316 -0.6207 -0.1897
C 2.8960 1.6505 0.2089
H -3.0860 0.2940 -1.2231
C -1.0937 0.4479 -0.3479
C -2.0418 0.1529 -1.5058
H -2.0445 -1.4524 -2.9871
H -0.2302 0.8036 2.2838
H 0.6425 0.7332 -1.5913
H 0.6903 -1.8992 1.1984
H -2.3335 -2.0009 -1.3327
H -1.0589 1.5207 -0.1418
F 3.0005 1.6614 -1.1283
H -1.7212 -1.3320 0.6992
S 0.0057 -1.5755 -1.7291
H -1.8226 0.8276 -2.3348
C -1.5062 -0.2850 0.9280
H 1.6613 -0.8240 2.2047
F 3.9137 0.9019 0.6565
F 3.0716 2.8859 0.6459
C 1.3455 -0.1346 0.2176
H -2.4325 0.1575 1.2990
C 0.8656 -0.8545 1.4609
H -0.7412 -0.7633 2.8886
C -0.4189 -0.2318 1.9933
O 1.7109 1.2154 0.6332

Structure: FC(F)(F)O[C@H]1CCC[C@@H]2CCS[C@@H]21